Conformers of C#C[C@H]1CN[C@H]2OCC[C@@H]2[C@H]1Cl (computed, isolated molecules, atoms numbered as in the SMILES, hydrogens last, ±0.4 kJ/mol)

conformer	shape	relative energy (kJ/mol)
1	C2 on C3 axial; O7 on C6 equatorial; C9 on C10 equatorial; Cl12 on C11 equatorial	0.0
2	C2 on C3 axial; O7 on C6 equatorial; C9 on C10 equatorial; Cl12 on C11 equatorial	7.2
3	differs in other angles	27.7